**Isomers (computed, isolated molecules, 298.15 K)**

**C9H20N4O4S (±0.03 eV)**

isomer	enthalpy above the lowest of these (eV)
CO[C@@H]1CCC[C@@H](/C=N/O)N[C@@H]1[C@@H](N)S(N)(=O)=O	0.792
CC(=O)[C@@]1(S(N)(=O)=O)[C@H](CN)CCCO[C@@H]1NN	0.000

**C7H13NO3 (±0.009 eV)**

isomer	enthalpy above the lowest of these (eV)
CO[C@@H]1CCNC[C@@H]1C(=O)O	0.054
CO[C@@H]1CCNC[C@H]1C(=O)O	0.000

**C7H11F3O3 (±0.02 eV)**

isomer	enthalpy above the lowest of these (eV)
COC(CC(F)(F)F)(OC)[C@@H]1CO1	2.318
C=C(C)[C@@](O)(COC(F)(F)F)OC	1.140
C=CCC[C@@](O)(OC)OC(F)(F)F	0.971
OC(O)(CC1CCC1)OC(F)(F)F	0.646
COCC(=O)O[C@@H](C)CC(F)(F)F	0.438
CC(C)CC(=O)[C@@H](O)OC(F)(F)F	0.197
CCCC(=O)C[C@@H](O)OC(F)(F)F	0.121
CC(C)[C@@H](O)C(=O)OCC(F)(F)F	0.000

**C9H13N5O4Si (±0.04 eV)**

isomer	enthalpy above the lowest of these (eV)
CC(=O)NC[Si@@](C)(CC#N)COC(=O)c1nnon1	1.310
COc1nc(OC(=O)c2ncon2)n([Si](C)(C)C)n1	0.000